# Enthalpies of homolysis, calculated (gas phase, 298.15 K, some bonds left out, ±0.5 kcal/mol)

## OCCC1C=N1

{"bond": "O-H", "radicals_formed": "[O]CCC1C=N1 + [H] (hydrogen atom)", "enthalpy_of_homolysis_kcal_per_mol": 106.3}
{"bond": "C-H", "radicals_formed": "OCC[C]1C=N1 + [H] (hydrogen atom)", "enthalpy_of_homolysis_kcal_per_mol": 101.9}
{"bond": "C-H", "radicals_formed": "OCCC1[C]=N1 + [H] (hydrogen atom)", "enthalpy_of_homolysis_kcal_per_mol": 98.4}
{"bond": "C-O", "radicals_formed": "[OH] (hydroxyl radical) + [CH2]CC1C=N1", "enthalpy_of_homolysis_kcal_per_mol": 95.8}
{"bond": "C-C", "radicals_formed": "[CH2]CO + [CH]1C=N1", "enthalpy_of_homolysis_kcal_per_mol": 95.6}
{"bond": "C-H", "radicals_formed": "O[CH]CC1C=N1 + [H] (hydrogen atom)", "enthalpy_of_homolysis_kcal_per_mol": 94.2}

## OCC1CN(F)CCO1

{"bond": "O-H", "radicals_formed": "[O]CC1CN(F)CCO1 + [H] (hydrogen atom)", "enthalpy_of_homolysis_kcal_per_mol": 107.3}
{"bond": "C-H", "radicals_formed": "OCC1CN(F)C[CH]O1 + [H] (hydrogen atom)", "enthalpy_of_homolysis_kcal_per_mol": 97.6}
{"bond": "C-H", "radicals_formed": "OC[C]1CN(F)CCO1 + [H] (hydrogen atom)", "enthalpy_of_homolysis_kcal_per_mol": 97.0}
{"bond": "C-H", "radicals_formed": "O[CH]C1CN(F)CCO1 + [H] (hydrogen atom)", "enthalpy_of_homolysis_kcal_per_mol": 96.4}
{"bond": "C-O", "radicals_formed": "[OH] (hydroxyl radical) + [CH2]C1CN(F)CCO1", "enthalpy_of_homolysis_kcal_per_mol": 95.9}
{"bond": "C-C", "radicals_formed": "[CH2]O + FN1C[CH]OCC1", "enthalpy_of_homolysis_kcal_per_mol": 87.0}
{"bond": "F-N", "radicals_formed": "OCC1C[N]CCO1 + [F] (fluorine atom)", "enthalpy_of_homolysis_kcal_per_mol": 71.0}

## CC1CCN(F)C(=O)C1

{"bond": "C-H", "radicals_formed": "[CH2]C1CCN(F)C(=O)C1 + [H] (hydrogen atom)", "enthalpy_of_homolysis_kcal_per_mol": 102.3}
{"bond": "C-H", "radicals_formed": "CC1[CH]CN(F)C(=O)C1 + [H] (hydrogen atom)", "enthalpy_of_homolysis_kcal_per_mol": 100.9}
{"bond": "C-H", "radicals_formed": "C[C]1CCN(F)C(=O)C1 + [H] (hydrogen atom)", "enthalpy_of_homolysis_kcal_per_mol": 97.4}
{"bond": "C-H", "radicals_formed": "CC1[CH]C(=O)N(F)CC1 + [H] (hydrogen atom)", "enthalpy_of_homolysis_kcal_per_mol": 95.0}
{"bond": "C-H", "radicals_formed": "CC1C[CH]N(F)C(=O)C1 + [H] (hydrogen atom)", "enthalpy_of_homolysis_kcal_per_mol": 94.6}
{"bond": "C-C", "radicals_formed": "[CH3] (methyl radical) + O=C1C[CH]CCN1F", "enthalpy_of_homolysis_kcal_per_mol": 89.6}
{"bond": "F-N", "radicals_formed": "CC1CC[N]C(=O)C1 + [F] (fluorine atom)", "enthalpy_of_homolysis_kcal_per_mol": 71.8}

## CSCC(C)(C)SC

{"bond": "C-H", "radicals_formed": "[CH2]C(C)(CSC)SC + [H] (hydrogen atom)", "enthalpy_of_homolysis_kcal_per_mol": 100.8}
{"bond": "C-H", "radicals_formed": "[CH2]SCC(C)(C)SC + [H] (hydrogen atom)", "enthalpy_of_homolysis_kcal_per_mol": 93.4}
{"bond": "C-H", "radicals_formed": "[CH2]SC(C)(C)CSC + [H] (hydrogen atom)", "enthalpy_of_homolysis_kcal_per_mol": 93.3}
{"bond": "C-H", "radicals_formed": "CS[CH]C(C)(C)SC + [H] (hydrogen atom)", "enthalpy_of_homolysis_kcal_per_mol": 90.9}
{"bond": "C-C", "radicals_formed": "CSC[C](C)SC + [CH3] (methyl radical)", "enthalpy_of_homolysis_kcal_per_mol": 80.2}
{"bond": "C-C", "radicals_formed": "[CH2]SC + CS[C](C)C", "enthalpy_of_homolysis_kcal_per_mol": 74.2}
{"bond": "C-S", "radicals_formed": "CSCC(C)(C)[S] + [CH3] (methyl radical)", "enthalpy_of_homolysis_kcal_per_mol": 73.4}
{"bond": "C-S", "radicals_formed": "[CH3] (methyl radical) + CSC(C)(C)C[S]", "enthalpy_of_homolysis_kcal_per_mol": 72.5}
{"bond": "C-S", "radicals_formed": "C[S] + [CH2]C(C)(C)SC", "enthalpy_of_homolysis_kcal_per_mol": 71.3}
{"bond": "C-S", "radicals_formed": "CSC[C](C)C + C[S]", "enthalpy_of_homolysis_kcal_per_mol": 68.7}